Conformers (calculated, isolated molecules, atoms numbered as in the SMILES, hydrogens last, from a machine-learned potential, ±0.1 kcal/mol)

O=CC/C=N/CC1CC1:

conformer: shape | ΔE (kcal/mol)
- 1: O1-C2-C3-C4 -1°; C2-C3-C4-N5 -123°; C4-N5-C6-C7 -114°; N5-C6-C7-C8 152° | 0.00
- 2: O1-C2-C3-C4 -1°; C2-C3-C4-N5 -128°; C4-N5-C6-C7 115°; N5-C6-C7-C8 -84° | 0.15
- 3: O1-C2-C3-C4 -118°; C2-C3-C4-N5 -90°; C4-N5-C6-C7 -113°; N5-C6-C7-C8 155° | 0.35
- 4: O1-C2-C3-C4 2°; C2-C3-C4-N5 -118°; C4-N5-C6-C7 -117°; N5-C6-C7-C8 40° | 0.46
- 5: O1-C2-C3-C4 -3°; C2-C3-C4-N5 -128°; C4-N5-C6-C7 115°; N5-C6-C7-C8 150° | 0.55

O=CC/C=N/CCc1ccccc1:

- 1: O1-C2-C3-C4 -120°; C2-C3-C4-N5 -100°; C4-N5-C6-C7 -110°; N5-C6-C7-C8 64°; C6-C7-C8-C9 -103° | 0.00
- 2: O1-C2-C3-C4 2°; C2-C3-C4-N5 126°; C4-N5-C6-C7 -110°; N5-C6-C7-C8 66°; C6-C7-C8-C9 85° | 0.13
- 3: O1-C2-C3-C4 0°; C2-C3-C4-N5 -131°; C4-N5-C6-C7 106°; N5-C6-C7-C8 -65°; C6-C7-C8-C9 -81° | 0.14
- 4: O1-C2-C3-C4 -129°; C2-C3-C4-N5 8°; C4-N5-C6-C7 105°; N5-C6-C7-C8 -64°; C6-C7-C8-C9 -80° | 0.15

O=CC/C=N/CS:

- 1: O1-C2-C3-C4 -2°; C2-C3-C4-N5 -127°; C4-N5-C6-S7 111°; N5-C6-S7-H14 61° | 0.00
- 2: O1-C2-C3-C4 4°; C2-C3-C4-N5 130°; C4-N5-C6-S7 114°; N5-C6-S7-H14 62° | 0.41
- 3: O1-C2-C3-C4 -132°; C2-C3-C4-N5 12°; C4-N5-C6-S7 -109°; N5-C6-S7-H14 -61° | 0.62
- 4: O1-C2-C3-C4 -112°; C2-C3-C4-N5 -101°; C4-N5-C6-S7 111°; N5-C6-S7-H14 61° | 0.74
- 5: O1-C2-C3-C4 -112°; C2-C3-C4-N5 -98°; C4-N5-C6-S7 -115°; N5-C6-S7-H14 71° | 0.91

O=CC/N=C/CC1CC1:

- 1: O1-C2-C3-N4 -150°; C2-C3-N4-C5 126°; N4-C5-C6-C7 120°; C5-C6-C7-C8 152° | 0.00
- 2: O1-C2-C3-N4 -150°; C2-C3-N4-C5 128°; N4-C5-C6-C7 -120°; C5-C6-C7-C8 -82° | 0.01
- 3: O1-C2-C3-N4 152°; C2-C3-N4-C5 -127°; N4-C5-C6-C7 -119°; C5-C6-C7-C8 149° | 0.13
- 4: O1-C2-C3-N4 18°; C2-C3-N4-C5 -89°; N4-C5-C6-C7 -115°; C5-C6-C7-C8 -84° | 1.07

O=CC/N=C\CC1CC1:

- 1: O1-C2-C3-N4 16°; C2-C3-N4-C5 -73°; N4-C5-C6-C7 123°; C5-C6-C7-C8 152° | 0.00
- 2: O1-C2-C3-N4 14°; C2-C3-N4-C5 -70°; N4-C5-C6-C7 -139°; C5-C6-C7-C8 -151° | 0.23
- 3: O1-C2-C3-N4 -154°; C2-C3-N4-C5 158°; N4-C5-C6-C7 -107°; C5-C6-C7-C8 -82° | 0.50
- 4: O1-C2-C3-N4 16°; C2-C3-N4-C5 -70°; N4-C5-C6-C7 -134°; C5-C6-C7-C8 154° | 0.55
- 5: O1-C2-C3-N4 -128°; C2-C3-N4-C5 86°; N4-C5-C6-C7 -128°; C5-C6-C7-C8 87° | 0.71

O=CC/N=C/CS:

- 1: O1-C2-C3-N4 -151°; C2-C3-N4-C5 127°; N4-C5-C6-S7 -115°; C5-C6-S7-H14 62° | 0.00
- 2: O1-C2-C3-N4 151°; C2-C3-N4-C5 -128°; N4-C5-C6-S7 -117°; C5-C6-S7-H14 63° | 0.03
- 3: O1-C2-C3-N4 16°; C2-C3-N4-C5 -93°; N4-C5-C6-S7 -112°; C5-C6-S7-H14 53° | 0.52
- 4: O1-C2-C3-N4 18°; C2-C3-N4-C5 -78°; N4-C5-C6-S7 115°; C5-C6-S7-H14 -62° | 0.88